Relaxed molecules, computed positions (Å). Atoms in the order of the SMILES, hydrogens last

{"atoms": ["C", "Si", "C", "C", "C", "O", "C", "C", "C", "C", "C", "H", "H", "H", "H", "H", "H", "H", "H", "H", "H", "H", "H", "H", "H", "H", "H", "H", "H"],
 "positions": [[2.018, 3.535, -0.553], [0.937, 2.171, 0.127], [-0.848, 2.705, 0.184], [1.518, 1.645, 1.817], [1.082, 0.698, -1.045], [0.256, -0.353, -0.536], [0.221, -1.473, -1.314], [-0.516, -2.537, -0.99], [-1.358, -2.637, 0.211], [-1.516, -3.979, 0.882], [-2.667, -3.384, 0.127], [3.062, 3.224, -0.61], [1.97, 4.418, 0.085], [1.7, 3.834, -1.553], [-1.2, 3.014, -0.8], [-1.479, 1.883, 0.522], [-0.986, 3.543, 0.869], [2.567, 1.346, 1.799], [0.935, 0.795, 2.172], [1.413, 2.455, 2.542], [2.12, 0.354, -1.12], [0.757, 0.973, -2.056], [0.83, -1.441, -2.21], [-0.486, -3.381, -1.666], [-1.339, -1.774, 0.861], [-1.57, -4.002, 1.959], [-0.999, -4.814, 0.432], [-3.502, -2.999, 0.693], [-2.923, -3.817, -0.828]]}

Bonds of each atom but hydrogen, with their lengths:
C1: Si2 1.869, H12 1.091, H13 1.090, H14 1.091
Si2: C1 1.869, C3 1.864, C4 1.863, C5 1.888
C3: Si2 1.864, H15 1.090, H16 1.090, H17 1.091
C4: Si2 1.863, H18 1.091, H19 1.090, H20 1.092
C5: Si2 1.888, O6 1.430, H21 1.096, H22 1.097
O6: C5 1.430, C7 1.364
C7: O6 1.364, C8 1.334, H23 1.084
C8: C7 1.334, C9 1.470, H24 1.082
C9: C8 1.470, C10 1.509, C11 1.509, H25 1.081
C10: C9 1.509, C11 1.500, H26 1.079, H27 1.080
C11: C9 1.509, C10 1.500, H28 1.080, H29 1.079

Double bond: C7=C8

C7=C8 Z: O6 and C9 on the same side

SMILES: C[Si](C)(C)CO/C=C\C1CC1

---

{"atoms": ["N", "C", "C", "C", "C", "C", "C", "C", "O", "C", "C", "C", "O", "O", "C", "C", "H", "H", "H", "H", "H", "H", "H", "H", "H"],
 "positions": [[1.424, -4.45, -3.101], [1.249, -3.545, -2.4], [1.032, -2.422, -1.534], [0.115, -2.521, -0.485], [-0.096, -1.434, 0.351], [0.604, -0.245, 0.15], [0.371, 0.95, 1.059], [1.716, 1.397, 1.599], [2.23, 2.461, 1.36], [-0.319, 2.059, 0.324], [-1.638, 2.269, 0.245], [-2.659, 1.425, 0.895], [-2.47, 0.417, 1.534], [-3.892, 1.924, 0.688], [1.52, -0.154, -0.9], [1.736, -1.235, -1.742], [-0.426, -3.443, -0.333], [-0.817, -1.496, 1.152], [-0.232, 0.611, 1.901], [2.228, 0.648, 2.228], [0.336, 2.752, -0.19], [-2.016, 3.107, -0.321], [-4.506, 1.327, 1.133], [2.069, 0.764, -1.061], [2.444, -1.168, -2.554]]}

Bonds of each atom but hydrogen, with their lengths:
N1: C2 1.158
C2: N1 1.158, C3 1.435
C3: C2 1.435, C4 1.397, C16 1.396
C4: C3 1.397, C5 1.387, H17 1.080
C5: C4 1.387, C6 1.394, H18 1.079
C6: C5 1.394, C7 1.519, C15 1.396
C7: C6 1.519, C8 1.517, C10 1.499, H19 1.090
C8: C7 1.517, O9 1.206, H20 1.104
O9: C8 1.206
C10: C7 1.499, C11 1.338, H21 1.083
C11: C10 1.338, C12 1.476, H22 1.080
C12: C11 1.476, O13 1.208, O14 1.346
O13: C12 1.208
O14: C12 1.346, H23 0.965
C15: C6 1.396, C16 1.387, H24 1.082
C16: C3 1.396, C15 1.387, H25 1.079

Double bonds: C8=O9, C10=C11, C12=O13
Triple bond: N1#C2
Aromatic bonds: C3:C4, C3:C16, C4:C5, C5:C6, C6:C15, C15:C16

C7 [C@@H]: H19, C8, C10 clockwise seen from C6
C10=C11 Z: C7 and C12 on the same side

SMILES: N#Cc1ccc([C@@H](C=O)/C=C\C(=O)O)cc1

---

{"atoms": ["C", "Si", "C", "C", "O", "C", "C", "F", "H", "H", "H", "H", "H", "H", "H", "H", "H", "H", "H"],
 "positions": [[1.094, 1.334, 1.003], [-0.051, -0.089, 0.651], [-1.442, -0.172, 1.868], [0.908, -1.681, 0.584], [-0.796, 0.158, -0.816], [-0.123, 0.28, -1.989], [-0.77, 0.495, -3.128], [-0.078, 0.612, -4.278], [1.586, 1.203, 1.968], [1.875, 1.419, 0.246], [0.549, 2.278, 1.029], [-1.066, -0.338, 2.879], [-2.013, 0.756, 1.869], [-2.123, -0.988, 1.625], [0.251, -2.522, 0.358], [1.396, -1.882, 1.539], [1.685, -1.65, -0.181], [0.958, 0.2, -1.982], [-1.838, 0.59, -3.24]]}

Bonds of each atom but hydrogen, with their lengths:
C1: Si2 1.860, H9 1.091, H10 1.091, H11 1.090
Si2: C1 1.860, C3 1.850, C4 1.860, O5 1.664
C3: Si2 1.850, H12 1.091, H13 1.090, H14 1.090
C4: Si2 1.860, H15 1.091, H16 1.091, H17 1.091
O5: Si2 1.664, C6 1.358
C6: O5 1.358, C7 1.327, H18 1.084
C7: C6 1.327, F8 1.347, H19 1.078
F8: C7 1.347

Double bond: C6=C7

C6=C7 E: O5 and F8 on opposite sides

SMILES: C[Si](C)(C)O/C=C/F

---

{"atoms": ["C", "C", "C", "C", "C", "N", "C", "N", "C", "Si", "H", "H", "H", "H", "H", "H", "H", "H", "H", "H", "H", "H", "H", "H", "H", "H"],
 "positions": [[0.226, 2.221, -0.706], [-0.494, 1.014, -0.101], [-0.899, 1.364, 1.331], [-1.745, 0.717, -0.925], [0.464, -0.224, -0.121], [0.961, -0.43, -1.48], [1.593, 0.055, 0.809], [2.499, 0.257, 1.501], [-0.225, -1.523, 0.326], [0.87, -3.024, 0.63], [-0.393, 3.11, -0.584], [0.397, 2.091, -1.775], [1.18, 2.41, -0.211], [-1.57, 2.223, 1.311], [-1.431, 0.548, 1.819], [-0.036, 1.627, 1.942], [-2.382, -0.02, -0.438], [-2.326, 1.633, -1.034], [-1.481, 0.353, -1.916], [1.573, 0.326, -1.757], [1.508, -1.281, -1.525], [-0.787, -1.352, 1.245], [-0.948, -1.786, -0.448], [-0.006, -4.207, 0.74], [1.654, -2.872, 1.867], [1.798, -3.231, -0.503]]}

Bonds of each atom but hydrogen, with their lengths:
C1: C2 1.530, H11 1.090, H12 1.090, H13 1.091
C2: C1 1.530, C3 1.529, C4 1.527, C5 1.566
C3: C2 1.529, H14 1.090, H15 1.090, H16 1.090
C4: C2 1.527, H17 1.089, H18 1.090, H19 1.088
C5: C2 1.566, N6 1.462, C7 1.489, C9 1.537
N6: C5 1.462, H20 1.011, H21 1.013
C7: C5 1.489, N8 1.158
N8: C7 1.158
C9: C5 1.537, Si10 1.883, H22 1.091, H23 1.091
Si10: C9 1.883, H24 1.476, H25 1.472, H26 1.479

Triple bond: C7#N8

SMILES: CC(C)(C)[C@@](N)(C#N)C[SiH3]

---

{"atoms": ["C", "C", "N", "O", "C", "C", "C", "C", "H", "H", "H", "H", "H", "H", "H", "H", "H", "H", "H"],
 "positions": [[-0.876, 1.85, 0.966], [-0.918, 0.876, -0.168], [-2.001, 0.857, -0.85], [-1.925, -0.102, -1.885], [0.243, -0.019, -0.457], [0.121, -1.527, -0.115], [1.621, -1.509, 0.245], [1.513, 0.021, 0.423], [-1.798, 2.424, 0.994], [-0.754, 1.329, 1.917], [-0.029, 2.527, 0.857], [-2.78, 0.001, -2.308], [0.511, 0.076, -1.51], [-0.5, -1.672, 0.769], [-0.223, -2.186, -0.906], [1.948, -2.097, 1.099], [2.233, -1.763, -0.619], [2.343, 0.642, 0.092], [1.271, 0.271, 1.456]]}

Bonds of each atom but hydrogen, with their lengths:
C1: C2 1.495, H9 1.086, H10 1.091, H11 1.090
C2: C1 1.495, N3 1.280, C5 1.494
N3: C2 1.280, O4 1.413
O4: N3 1.413, H12 0.959
C5: C2 1.494, C6 1.551, C8 1.546, H13 1.091
C6: C5 1.551, C7 1.543, H14 1.090, H15 1.085
C7: C6 1.543, C8 1.544, H16 1.087, H17 1.089
C8: C5 1.546, C7 1.544, H18 1.088, H19 1.090

Double bond: C2=N3

C2=N3 Z: C5 and O4 on the same side

SMILES: C/C(=N/O)C1CCC1

---

{"atoms": ["C", "S", "O", "C", "C", "C", "C", "C", "C", "C", "Cl", "H", "H", "H", "H", "H", "H", "H", "H", "H", "H", "H", "H", "H"],
 "positions": [[1.4, -0.611, -2.854], [0.706, -1.504, -1.459], [1.843, -1.796, -0.553], [-0.283, -0.122, -0.753], [0.524, 1.101, -0.472], [0.883, 1.473, 0.759], [0.505, 0.726, 2.001], [-0.059, -0.66, 1.698], [-1.005, -0.651, 0.491], [-2.233, 0.188, 0.805], [-3.475, 0.072, -0.48], [1.963, -1.34, -3.431], [2.068, 0.159, -2.477], [0.602, -0.189, -3.463], [-1.016, 0.065, -1.544], [0.813, 1.714, -1.316], [1.453, 2.387, 0.882], [-0.215, 1.329, 2.563], [1.379, 0.632, 2.647], [0.764, -1.336, 1.471], [-0.584, -1.052, 2.57], [-1.341, -1.672, 0.297], [-2.707, -0.159, 1.72], [-1.989, 1.242, 0.901]]}

Bonds of each atom but hydrogen, with their lengths:
C1: S2 1.796, H12 1.087, H13 1.087, H14 1.089
S2: C1 1.796, O3 1.483, C4 1.840
O3: S2 1.483
C4: S2 1.840, C5 1.492, C9 1.533, H15 1.095
C5: C4 1.492, C6 1.335, H16 1.082
C6: C5 1.335, C7 1.498, H17 1.084
C7: C6 1.498, C8 1.527, H18 1.094, H19 1.091
C8: C7 1.527, C9 1.534, H20 1.089, H21 1.091
C9: C4 1.533, C8 1.534, C10 1.520, H22 1.092
C10: C9 1.520, Cl11 1.791, H23 1.087, H24 1.086
Cl11: C10 1.791

Double bonds: S2=O3, C5=C6

SMILES: C[S@@](=O)[C@@H]1C=CCC[C@H]1CCl